**Length of the C-C bond by substituent (calculated, isolated molecules)**

substituent: molecule, length of the C-C bond (Å)
- chloromethyl: CSCC#CCCl, 1.456
- fluoromethyl: CSCC#CCF, 1.456
- methoxymethyl: COCC#CCSC, 1.456
- ethyl: CCC#CCSC, 1.456
- H: C#CCSC, 1.456
- propargyl: C#CCC#CCSC, 1.456
- aminomethyl: CSCC#CCN, 1.457
- trifluoromethoxy: CSCC#COC(F)(F)F, 1.458